A relaxed molecule: computed positions (bohr); atoms in no particular order

{"atoms": ["H", "C", "H", "H", "C", "C", "H", "C", "Si", "C", "H", "C", "H", "H", "N", "H", "H", "H", "H", "H", "Cl", "C", "H", "C", "N", "H", "C", "C", "H", "C", "C"],
 "positions": [[4.007, -2.884, -8.055], [3.217, -1.584, -6.662], [1.376, -6.788, -1.476], [-4.525, -0.907, 3.579], [-6.497, 2.132, 5.371], [1.889, -0.711, -1.13], [-4.664, 8.273, 5.296], [-2.641, 2.631, 2.953], [3.303, -2.989, -3.43], [-2.702, 5.221, 3.458], [4.309, 0.162, -6.727], [-4.615, 6.269, 4.916], [1.286, -1.144, -7.23], [7.561, -4.891, -3.806], [1.716, 2.524, 1.265], [2.098, -7.328, -4.686], [6.703, -4.501, -0.603], [7.693, -1.869, -2.386], [-2.145, -1.843, -0.506], [2.402, 3.989, 2.255], [-8.909, 6.006, 7.658], [1.362, -5.936, -3.353], [-0.599, -5.56, -3.866], [-0.636, 1.514, 1.419], [3.281, 1.211, -0.239], [-7.979, 0.953, 6.129], [-0.587, -0.592, -0.122], [6.628, -3.63, -2.469], [-1.274, 6.452, 2.668], [-4.562, 1.105, 3.93], [-6.504, 4.713, 5.858]]}

Bonds of each atom but hydrogen, with their lengths:
C2: H1 2.063, Si9 3.525, H11 2.060, H13 2.060
C5: H26 2.040, C30 2.622, C31 2.627
C6: Si9 3.533, N25 2.535, C27 2.676
C8: C10 2.639, C24 2.761, C30 2.641
Si9: C2 3.525, C6 3.533, C22 3.530, C28 3.520
C10: C8 2.639, C12 2.624, H29 2.044
C12: H7 2.040, C10 2.624, C31 2.622
N15: H20 1.897, C24 2.564, N25 2.537
Cl21: C31 3.270
C22: H3 2.061, Si9 3.530, H16 2.063, H23 2.062
C24: C8 2.761, N15 2.564, C27 2.610
N25: C6 2.535, N15 2.537
C27: C6 2.676, H19 2.035, C24 2.610
C28: Si9 3.520, H14 2.061, H17 2.061, H18 2.060
C30: H4 2.043, C5 2.622, C8 2.641
C31: C5 2.627, C12 2.622, Cl21 3.270

Aromatic bonds: C5:C30, C5:C31, C6:N25, C6:C27, C8:C10, C8:C30, C10:C12, C12:C31, N15:C24, N15:N25, C24:C27

SMILES: C[Si](C)(C)c1cc(-c2ccc(Cl)cc2)[nH]n1

Atoms in the order of the SMILES: C28, Si9, C2, C22, C6, C27, C24, C8, C10, C12, C31, Cl21, C5, C30, N15, N25